## Computed enthalpies of homolysis (gas phase, 298.15 K, machine-learned potential, ±0.019 eV)

### C#CC(CO)CO

bond	radicals formed	enthalpy of homolysis (eV)
C-C	C#C[CH]CO + [CH2]O	3.343
C-H	C#C[C](CO)CO + [H] (hydrogen atom)	3.846
C-H	C#CC([CH]O)CO + [H] (hydrogen atom)	4.111
C-O	C#CC([CH2])CO + [OH] (hydroxyl radical)	4.138
O-H	C#CC(C[O])CO + [H] (hydrogen atom)	4.588
C-C	[C]#C + OC[CH]CO	5.439
C-H	[C]#CC(CO)CO + [H] (hydrogen atom)	5.766

### CSC1CCN(O)C1

bond	radicals formed	enthalpy of homolysis (eV)
N-O	CSC1CC[N]C1 + [OH] (hydroxyl radical)	2.614
C-S	C[S] + ON1C[CH]CC1	3.090
C-S	[CH3] (methyl radical) + ON1CCC([S])C1	3.207
O-H	CSC1CCN([O])C1 + [H] (hydrogen atom)	3.211
C-H	CS[C]1CCN(O)C1 + [H] (hydrogen atom)	3.985
C-H	CSC1[CH]N(O)CC1 + [H] (hydrogen atom)	4.002
C-H	[CH2]SC1CCN(O)C1 + [H] (hydrogen atom)	4.061
C-H	CSC1C[CH]N(O)C1 + [H] (hydrogen atom)	4.083
C-H	CSC1[CH]CN(O)C1 + [H] (hydrogen atom)	4.262

### NCC([SiH3])CCO

bond	radicals formed	enthalpy of homolysis (eV)
C-C	[CH2]N + OCC[CH][SiH3]	3.414
C-Si	NC[CH]CCO + [SiH3]	3.501
C-N	[NH2] (amino radical) + [CH2]C([SiH3])CCO	3.690
C-C	NC[CH][SiH3] + [CH2]CO	3.722
C-C	[CH2]C([SiH3])CN + [CH2]O	3.725
C-H	N[CH]C([SiH3])CCO + [H] (hydrogen atom)	3.961
C-H	NCC([SiH3])C[CH]O + [H] (hydrogen atom)	3.971
Si-H	NCC([SiH2])CCO + [H] (hydrogen atom)	4.004
C-H	NC[C]([SiH3])CCO + [H] (hydrogen atom)	4.044
C-O	[CH2]CC([SiH3])CN + [OH] (hydroxyl radical)	4.157
C-H	NCC([SiH3])[CH]CO + [H] (hydrogen atom)	4.195
N-H	[NH]CC([SiH3])CCO + [H] (hydrogen atom)	4.302
O-H	NCC([SiH3])CC[O] + [H] (hydrogen atom)	4.636

### CCCCCC=O

bond	radicals formed	enthalpy of homolysis (eV)
C-C	[CH2]CCC + [CH2]C=O	3.580
C-C	[CH2]CCCC + [CH]=O (formyl radical)	3.630
C-C	[CH2]C (ethyl radical) + [CH2]CCC=O	3.838
C-C	[CH2]CC + [CH2]CC=O	3.852
C-H	CCCCC[C]=O + [H] (hydrogen atom)	3.865
C-C	[CH3] (methyl radical) + [CH2]CCCC=O	3.883
C-H	CCCC[CH]C=O + [H] (hydrogen atom)	3.923
C-H	C[CH]CCCC=O + [H] (hydrogen atom)	4.281
C-H	CC[CH]CCC=O + [H] (hydrogen atom)	4.303
C-H	CCC[CH]CC=O + [H] (hydrogen atom)	4.304
C-H	[CH2]CCCCC=O + [H] (hydrogen atom)	4.401